**Tautomeric equilibria (computed, gas phase, 298.15 K, ±1.4 kJ/mol)**

tautomer A: tautomer B, ΔH (A to B) (kJ/mol), ΔG (A to B) (kJ/mol), B at equilibrium (%)
CC(C)(O)CC=O: CC(C)(O)C=CO, 30, 31, <1